Calculated molecules in contact (gas phase, best geometry found, against the relaxed molecules far apart, machine-learned potential, ±0.004 eV)

pair: interaction energy (eV); closest contact
Br/C=C/C1CC1 with formamide, NC=O: -0.208; H···O 2.42 Å
CO[SiH2]C(C)C with hydrogen cyanide, C#N: -0.247; O···H 1.98 Å
Nn1cccc1 with acetaldehyde, CC=O: -0.360; H···O 2.09 Å
O=C[C@@H]([SiH3])CBr with bromomethane, CBr: -0.182; O···H 2.30 Å
CCCN=C=S with ethanol, CCO: -0.275; H···H 2.49 Å
O=C(O)/C=C/F with dimethylamine, CNC: -0.605; H···N 1.67 Å
CC[C@@H](Cl)CF with ethylene, C=C: -0.069; H···H 2.79 Å
F[C@@H](Cl)CS with 2-pyridone, O=c1cccc[nH]1: -0.349; F···H 2.00 Å

19
Br/C=C/C1CC1 and NC=O, interaction energy -0.208 eV
Br 1.6191 -3.0132 -0.5212
C 1.2423 -1.3857 0.3648
C 1.9306 -0.2765 0.1182
C 1.6306 1.0303 0.7457
C 0.3141 1.3078 1.4094
C 0.6282 1.9512 0.0882
H 0.4089 -1.4613 1.0448
H 2.7498 -0.3071 -0.5911
H 2.4929 1.5261 1.1719
H 0.3310 1.9335 2.2882
H -0.4364 0.5318 1.4126
H 0.1140 1.5649 -0.7795
H 0.8504 3.0071 0.0645
N -2.6869 -0.7549 -1.6292
C -1.9541 -1.3641 -0.6711
O -2.0017 -1.0824 0.5087
H -3.3268 -0.0261 -1.3700
H -2.6128 -1.0340 -2.5880
H -1.2932 -2.1474 -1.0669

21
CO[SiH2]C(C)C and C#N, interaction energy -0.247 eV
C 1.4121 0.1289 2.5491
O 0.5528 -0.0529 1.4305
Si 1.1718 -0.1323 -0.0990
C -0.2528 -0.3079 -1.2804
C 0.2707 -0.5351 -2.7021
C -1.1763 0.9123 -1.2305
H 2.1291 -0.6894 2.6246
H 0.8011 0.1453 3.4484
H 1.9527 1.0732 2.4728
H 2.1084 -1.2764 -0.1830
H 1.9334 1.1083 -0.3778
H -0.8212 -1.1922 -0.9743
H -0.5604 -0.6415 -3.4003
H 0.8713 0.3125 -3.0387
H 0.8864 -1.4315 -2.7751
H -0.6340 1.8184 -1.5079
H -1.6008 1.0688 -0.2393
H -2.0029 0.7957 -1.9327
C -2.3233 -0.3684 2.3956
N -3.3954 -0.4408 2.8164
H -1.3228 -0.2950 2.0037

19
Nn1cccc1 and CC=O, interaction energy -0.360 eV
N 0.6187 1.7459 -1.1309
N 0.3259 0.3772 -1.1700
C -0.8671 -0.1083 -1.6186
C -0.8396 -1.4779 -1.4889
C 0.4235 -1.8241 -0.9382
C 1.1237 -0.6542 -0.7508
H 0.8548 1.9870 -0.1727
H 1.4260 1.9160 -1.7166
H -1.6157 0.5691 -1.9864
H -1.6307 -2.1522 -1.7651
H 0.7820 -2.8137 -0.7144
H 2.1079 -0.4608 -0.3621
C -1.0097 0.3347 1.8081
C 0.4170 0.5377 2.1908
O 1.0963 1.4784 1.8416
H -1.6051 0.1444 2.7014
H -1.0750 -0.5517 1.1721
H -1.3935 1.1969 1.2703
H 0.8606 -0.2444 2.8302